## Effects of one substituent, calculated (isolated molecules, 298.15 K, from a machine-learned potential, ±2 kJ/mol)

### Bond dissociation enthalpy

| substituent | molecule | product | bond dissociation enthalpy (kJ/mol) |
| --- | --- | --- | --- |
| tert-butyl | CSc1cncc(C(C)(C)C)c1 | CSc1[c]c(C(C)(C)C)cnc1 + [H] | 459 |
| isopropyl | CSc1cncc(C(C)C)c1 | CSc1[c]c(C(C)C)cnc1 + [H] | 464 |
| phenyl | CSc1cncc(-c2ccccc2)c1 | CSc1[c]c(-c2ccccc2)cnc1 + [H] | 467 |
| benzyl | CSc1cncc(Cc2ccccc2)c1 | CSc1[c]c(Cc2ccccc2)cnc1 + [H] | 468 |
| bromo | CSc1cncc(Br)c1 | CSc1[c]c(Br)cnc1 + [H] | 472 |
| methylsulfonyl | CSc1cncc(S(C)(=O)=O)c1 | CSc1[c]c(S(C)(=O)=O)cnc1 + [H] | 475 |
| fluoro | CSc1cncc(F)c1 | CSc1[c]c(F)cnc1 + [H] | 479 |
| nitro | CSc1cncc([N+](=O)[O-])c1 | CSc1[c]c([N+](=O)[O-])cnc1 + [H] | 480 |

### Hydrolysis of the C(=O)-O bond with O

| substituent | molecule | product | reaction enthalpy (kJ/mol) |
| --- | --- | --- | --- |
| methoxy | COCNC(=O)OCC(C)(C)C | CC(C)(C)CO + COCNC(=O)O | 11 |
| methyl | CCNC(=O)OCC(C)(C)C | CC(C)(C)CO + CCNC(=O)O | 17 |
| phenyl | CC(C)(C)COC(=O)NCc1ccccc1 | CC(C)(C)CO + O=C(O)NCc1ccccc1 | 18 |
| formyl | CC(C)(C)COC(=O)NCC=O | CC(C)(C)CO + O=CCNC(=O)O | 18 |
| carboxy | CC(C)(C)COC(=O)NCC(=O)O | CC(C)(C)CO + O=C(O)CNC(=O)O | 18 |
| methylthio | CSCNC(=O)OCC(C)(C)C | CC(C)(C)CO + CSCNC(=O)O | 19 |
| benzyl | CC(C)(C)COC(=O)NCCc1ccccc1 | CC(C)(C)CO + O=C(O)NCCc1ccccc1 | 19 |
| chloro | CC(C)(C)COC(=O)NCCl | CC(C)(C)CO + O=C(O)NCCl | 20 |

### Proton affinity

| substituent | molecule | product | proton affinity (kJ/mol) |
| --- | --- | --- | --- |
| trifluoromethyl | C#CCC(=O)OCC(F)(F)F | C#CCC(=[OH+])OCC(F)(F)F | 800 |
| chloro | C#CCC(=O)OCCl | C#CCC(=[OH+])OCCl | 810 |
| formyl | C#CCC(=O)OCC=O | C#CCC(=[OH+])OCC=O | 831 |
| methylthio | C#CCC(=O)OCSC | C#CCC(=[OH+])OCSC | 846 |
| acetyl | C#CCC(=O)OCC(C)=O | C#CCC(=[OH+])OCC(C)=O | 846 |
| ethyl | C#CCC(=O)OCCC | C#CCC(=[OH+])OCCC | 849 |
| phenyl | C#CCC(=O)OCc1ccccc1 | C#CCC(=[OH+])OCc1ccccc1 | 855 |
| hydroxymethyl | C#CCC(=O)OCCO | C#CCC(=[OH+])OCCO | 856 |